Computed reaction thermochemistry (gas phase, 298.15 K, from a machine-learned potential, ±3 kJ/mol)

reaction: type, reaction enthalpy (kJ/mol)
CC(=O)NCOCC=O + [H][H] (hydrogen) ⇌ CC(=O)NCOCCO: hydrogenation of the C=O bond, -79
CC(=O)NCOCC=O + CN (methylamine) ⇌ CN=CCOCNC(C)=O + O (water): imine formation with methylamine, -15
CC(=O)NCOCC=O + O (water) ⇌ CC(=O)O (acetic acid) + NCOCC=O: hydrolysis of the C(=O)-N bond, 22
CC(=O)NCOCC=O + C (methane) ⇌ CC (ethane) + O=CCOCNC=O: exchange of groups with methane, 51
COC(=O)C(F)Cl + C (methane) ⇌ CC(F)Cl + COC=O (methyl formate): exchange of groups with methane, -5
COC(=O)C(F)Cl + O (water) ⇌ COC(=O)C(O)F + Cl (hydrogen chloride): exchange of chlorine for hydroxyl, -29
COC(=O)C(F)Cl + ClCl (chlorine) ⇌ O=C(OCCl)C(F)Cl + Cl (hydrogen chloride): chlorination of a saturated carbon, -113
COC(=O)C(F)Cl + O (water) ⇌ CO (methanol) + O=C(O)C(F)Cl: hydrolysis of the C(=O)-O bond, 24
CC(C)c1ccc2c(C3CC3)c[nH]c2c1 + ClCl (chlorine) ⇌ CC(CCl)c1ccc2c(C3CC3)c[nH]c2c1 + Cl (hydrogen chloride): chlorination of a saturated carbon, -123
CC(C)c1ccc2c(C3CC3)c[nH]c2c1 + O[N+](=O)[O-] (nitric acid) ⇌ CC(C)c1ccc2c(C3CC3)c([N+](=O)[O-])[nH]c2c1 + O (water): nitration of the aromatic ring with nitric acid, -129
CC(C)c1ccc2c(C3CC3)c[nH]c2c1 + [H][H] (hydrogen) ⇌ CCCc1c[nH]c2cc(C(C)C)ccc12: opening of the three-membered ring with hydrogen, -151
CC(C)c1ccc2c(C3CC3)c[nH]c2c1 + ClCl (chlorine) ⇌ CC(C)c1cc(Cl)c2c(C3CC3)c[nH]c2c1 + Cl (hydrogen chloride): chlorination of the aromatic ring, -125
CCc1cc(N(C)C)[nH]n1 + ClCl (chlorine) ⇌ CN(C)c1cc(CCCl)n[nH]1 + Cl (hydrogen chloride): chlorination of a saturated carbon, -122
CCc1cc(N(C)C)[nH]n1 + O[N+](=O)[O-] (nitric acid) ⇌ CCc1n[nH]c(N(C)C)c1[N+](=O)[O-] + O (water): nitration of the aromatic ring with nitric acid, -121
CCc1cc(N(C)C)[nH]n1 + ClCl (chlorine) ⇌ CCc1n[nH]c(N(C)C)c1Cl + Cl (hydrogen chloride): chlorination of the aromatic ring, -112